**Calculated reaction enthalpies from bond strengths (isolated molecules, 298.15 K, bond dissociation enthalpies in kJ/mol, ±2 kJ/mol)**

CCc1ccc(C2CC2)cn1 + hydrogen peroxide, OO -> OCCc1ccc(C2CC2)cn1 + water, O: ΔH -268.9 kJ/mol
  broken: C-H in CCc1ccc(C2CC2)cn1 425.8, O-O in hydrogen peroxide, OO 209.5
  formed: C-O in OCCc1ccc(C2CC2)cn1 407.8, H-O in water, O 496.4

CCc1ccc(C2CC2)nc1 + hydrogen bromide, Br -> CCc1ccc(Br)nc1 + cyclopropane, C1CC1: ΔH 48.0 kJ/mol
  broken: C-C in CCc1ccc(C2CC2)nc1 463.5, Br-H in hydrogen bromide, Br 364.7
  formed: C-Br in CCc1ccc(Br)nc1 325.5, C-H in cyclopropane, C1CC1 454.7

CCc1ccc(CN)nc1 + chloromethane, CCl -> CC(C)c1ccc(CN)nc1 + hydrogen chloride, Cl: ΔH -36.5 kJ/mol
  broken: C-H in CCc1ccc(CN)nc1 368.7, C-Cl in chloromethane, CCl 349.7
  formed: C-C in CC(C)c1ccc(CN)nc1 323.8, H-Cl in hydrogen chloride, Cl 431.1